Bonds broken and formed (calculated, gas phase, 298.15 K, bond dissociation enthalpies in kJ/mol, ±1.8 kJ/mol):

OC=CCBr + C → CCBr + C=CO; broken C-C in OC=CCBr 429.6, C-H in C 438.0; formed C-C in CCBr 377.6, C-H in C=CO 473.3; ΔH 867.6 - 850.9 = 16.7 kJ/mol